# Reaction enthalpies from bond strengths, calculated (isolated molecules, 298.15 K, bond dissociation enthalpies in kcal/mol, machine-learned potential, ±0.5 kcal/mol)

C[Si](C)(C)C(Cl)Cl + N (ammonia) → C[Si](C)(C)C(N)Cl + Cl (hydrogen chloride)
Broken: C-Cl in C[Si](C)(C)C(Cl)Cl 76.4, N-H in N (ammonia) 107.2
Formed: C-N in C[Si](C)(C)C(N)Cl 84.0, Cl-H in Cl (hydrogen chloride) 103.0
ΔH = 183.6 - 187.0 = -3.4 kcal/mol

CC(C)(CO)CS(C)(=O)=O + CCl (chloromethane) → CC(C)(C)CO + CS(=O)(=O)CCl
Broken: C-C in CC(C)(CO)CS(C)(=O)=O 92.8, C-Cl in CCl (chloromethane) 83.6
Formed: C-C in CC(C)(C)CO 87.7, C-Cl in CS(=O)(=O)CCl 82.4
ΔH = 176.4 - 170.1 = 6.3 kcal/mol

OCCCc1nnn[nH]1 + C (methane) → CCc1nnn[nH]1 + CCO (ethanol)
Broken: C-C in OCCCc1nnn[nH]1 84.9, C-H in C (methane) 104.7
Formed: C-C in CCc1nnn[nH]1 81.5, C-H in CCO (ethanol) 101.9
ΔH = 189.6 - 183.4 = 6.2 kcal/mol

CC(C)(C)C1CC(=O)OC1=O + BrBr (bromine) → Br (hydrogen bromide) + CC(C)(C)C1(Br)CC(=O)OC1=O
Broken: H-C in CC(C)(C)C1CC(=O)OC1=O 90.6, Br-Br in BrBr (bromine) 46.0
Formed: H-Br in Br (hydrogen bromide) 87.2, C-Br in CC(C)(C)C1(Br)CC(=O)OC1=O 57.4
ΔH = 136.6 - 144.6 = -8.0 kcal/mol